Reaction enthalpies from bond strengths, calculated (gas phase, 298.15 K, bond dissociation enthalpies in kJ/mol, from a machine-learned potential, ±2 kJ/mol)

CSSCCC(C)=O + hydrogen chloride, Cl -> acetyl chloride, CC(=O)Cl + CCSSC
Broken: C-C in CSSCCC(C)=O 351.5, Cl-H in hydrogen chloride, Cl 431.1
Formed: C-Cl in acetyl chloride, CC(=O)Cl 352.4, C-H in CCSSC 420.2
ΔH = 782.6 - 772.6 = 10.0 kJ/mol